**Conformers of C=C(/C=C/C(N)=O)c1ccncc1 (computed, isolated molecules, atoms numbered as in the SMILES, hydrogens last, ±0.4 kJ/mol)**

conformer,shape,relative energy (kJ/mol)
1,C1-C2-C3-C4 -179°; C3-C4-C5-N6 180°; C4-C5-N6-H18 -5°; C1-C2-C8-C9 91°,0.0
2,C1-C2-C3-C4 -39°; C3-C4-C5-N6 -180°; C4-C5-N6-H18 -177°; C1-C2-C8-C9 -29°,5.4
3,C1-C2-C3-C4 172°; C3-C4-C5-N6 23°; C4-C5-N6-H18 25°; C1-C2-C8-C9 127°,5.7
4,C1-C2-C3-C4 -31°; C3-C4-C5-N6 180°; C4-C5-N6-H18 -175°; C1-C2-C8-C9 40°,9.2
5,C1-C2-C3-C4 38°; C3-C4-C5-N6 22°; C4-C5-N6-H18 24°; C1-C2-C8-C9 32°,11.1